## Effects of one substituent (computed, isolated molecules, 298.15 K, machine-learned potential, ±2 kJ/mol)

### Bond dissociation enthalpy

{"substituent": "acetamido", "molecule": "C#CN1CCC(NC(C)=O)C1", "product": "C#CN1[CH]CC(NC(C)=O)C1 + [H]", "bond_dissociation_enthalpy_kj_per_mol": 378.2}
{"substituent": "aminomethyl", "molecule": "C#CN1CCC(CN)C1", "product": "C#CN1[CH]CC(CN)C1 + [H]", "bond_dissociation_enthalpy_kj_per_mol": 380.6}
{"substituent": "H", "molecule": "C#CN1CCCC1", "product": "C#CN1[CH]CCC1 + [H]", "bond_dissociation_enthalpy_kj_per_mol": 382.1}
{"substituent": "dimethylamino", "molecule": "C#CN1CCC(N(C)C)C1", "product": "C#CN1[CH]CC(N(C)C)C1 + [H]", "bond_dissociation_enthalpy_kj_per_mol": 382.2}
{"substituent": "cyclopropyl", "molecule": "C#CN1CCC(C2CC2)C1", "product": "C#CN1[CH]CC(C2CC2)C1 + [H]", "bond_dissociation_enthalpy_kj_per_mol": 382.2}
{"substituent": "methyl", "molecule": "C#CN1CCC(C)C1", "product": "C#CN1[CH]CC(C)C1 + [H]", "bond_dissociation_enthalpy_kj_per_mol": 382.2}
{"substituent": "ethyl", "molecule": "C#CN1CCC(CC)C1", "product": "C#CN1[CH]CC(CC)C1 + [H]", "bond_dissociation_enthalpy_kj_per_mol": 382.3}
{"substituent": "hydroxy", "molecule": "C#CN1CCC(O)C1", "product": "C#CN1[CH]CC(O)C1 + [H]", "bond_dissociation_enthalpy_kj_per_mol": 382.3}
{"substituent": "vinyl", "molecule": "C#CN1CCC(C=C)C1", "product": "C#CN1[CH]CC(C=C)C1 + [H]", "bond_dissociation_enthalpy_kj_per_mol": 382.4}
{"substituent": "benzyl", "molecule": "C#CN1CCC(Cc2ccccc2)C1", "product": "C#CN1[CH]CC(Cc2ccccc2)C1 + [H]", "bond_dissociation_enthalpy_kj_per_mol": 382.4}
{"substituent": "ethynyl", "molecule": "C#CC1CCN(C#C)C1", "product": "C#CC1C[CH]N(C#C)C1 + [H]", "bond_dissociation_enthalpy_kj_per_mol": 382.9}
{"substituent": "cyano", "molecule": "C#CN1CCC(C#N)C1", "product": "C#CN1[CH]CC(C#N)C1 + [H]", "bond_dissociation_enthalpy_kj_per_mol": 382.9}
{"substituent": "methylthio", "molecule": "C#CN1CCC(SC)C1", "product": "C#CN1[CH]CC(SC)C1 + [H]", "bond_dissociation_enthalpy_kj_per_mol": 383.2}
{"substituent": "tert-butyl", "molecule": "C#CN1CCC(C(C)(C)C)C1", "product": "C#CN1[CH]CC(C(C)(C)C)C1 + [H]", "bond_dissociation_enthalpy_kj_per_mol": 383.2}
{"substituent": "isopropyl", "molecule": "C#CN1CCC(C(C)C)C1", "product": "C#CN1[CH]CC(C(C)C)C1 + [H]", "bond_dissociation_enthalpy_kj_per_mol": 383.3}
{"substituent": "methylsulfonyl", "molecule": "C#CN1CCC(S(C)(=O)=O)C1", "product": "C#CN1[CH]CC(S(C)(=O)=O)C1 + [H]", "bond_dissociation_enthalpy_kj_per_mol": 383.6}
{"substituent": "phenyl", "molecule": "C#CN1CCC(c2ccccc2)C1", "product": "C#CN1[CH]CC(c2ccccc2)C1 + [H]", "bond_dissociation_enthalpy_kj_per_mol": 383.6}
{"substituent": "amino", "molecule": "C#CN1CCC(N)C1", "product": "C#CN1[CH]CC(N)C1 + [H]", "bond_dissociation_enthalpy_kj_per_mol": 383.6}
{"substituent": "carboxy", "molecule": "C#CN1CCC(C(=O)O)C1", "product": "C#CN1[CH]CC(C(=O)O)C1 + [H]", "bond_dissociation_enthalpy_kj_per_mol": 384.0}
{"substituent": "acetyl", "molecule": "C#CN1CCC(C(C)=O)C1", "product": "C#CN1[CH]CC(C(C)=O)C1 + [H]", "bond_dissociation_enthalpy_kj_per_mol": 385.5}
{"substituent": "trifluoromethyl", "molecule": "C#CN1CCC(C(F)(F)F)C1", "product": "C#CN1[CH]CC(C(F)(F)F)C1 + [H]", "bond_dissociation_enthalpy_kj_per_mol": 385.7}
{"substituent": "acetoxy", "molecule": "C#CN1CCC(OC(C)=O)C1", "product": "C#CN1[CH]CC(OC(C)=O)C1 + [H]", "bond_dissociation_enthalpy_kj_per_mol": 385.8}
{"substituent": "methoxycarbonyl", "molecule": "C#CN1CCC(C(=O)OC)C1", "product": "C#CN1[CH]CC(C(=O)OC)C1 + [H]", "bond_dissociation_enthalpy_kj_per_mol": 385.9}
{"substituent": "methoxy", "molecule": "C#CN1CCC(OC)C1", "product": "C#CN1[CH]CC(OC)C1 + [H]", "bond_dissociation_enthalpy_kj_per_mol": 385.9}
{"substituent": "bromo", "molecule": "C#CN1CCC(Br)C1", "product": "C#CN1[CH]CC(Br)C1 + [H]", "bond_dissociation_enthalpy_kj_per_mol": 386.0}
{"substituent": "formyl", "molecule": "C#CN1CCC(C=O)C1", "product": "C#CN1[CH]CC(C=O)C1 + [H]", "bond_dissociation_enthalpy_kj_per_mol": 386.1}
{"substituent": "hydroxymethyl", "molecule": "C#CN1CCC(CO)C1", "product": "C#CN1[CH]CC(CO)C1 + [H]", "bond_dissociation_enthalpy_kj_per_mol": 386.2}
{"substituent": "chloro", "molecule": "C#CN1CCC(Cl)C1", "product": "C#CN1[CH]CC(Cl)C1 + [H]", "bond_dissociation_enthalpy_kj_per_mol": 386.3}
{"substituent": "mercapto", "molecule": "C#CN1CCC(S)C1", "product": "C#CN1[CH]CC(S)C1 + [H]", "bond_dissociation_enthalpy_kj_per_mol": 386.4}
{"substituent": "carbamoyl", "molecule": "C#CN1CCC(C(N)=O)C1", "product": "C#CN1[CH]CC(C(N)=O)C1 + [H]", "bond_dissociation_enthalpy_kj_per_mol": 386.9}
{"substituent": "fluoro", "molecule": "C#CN1CCC(F)C1", "product": "C#CN1[CH]CC(F)C1 + [H]", "bond_dissociation_enthalpy_kj_per_mol": 387.1}
{"substituent": "nitro", "molecule": "C#CN1CCC([N+](=O)[O-])C1", "product": "C#CN1[CH]CC([N+](=O)[O-])C1 + [H]", "bond_dissociation_enthalpy_kj_per_mol": 388.4}

{"substituent": "4-methoxyphenyl", "molecule": "C#C[SiH2]Cc1ccc(OC)cc1", "product": "C#C[SiH2] + [CH2]c1ccc(OC)cc1", "bond_dissociation_enthalpy_kj_per_mol": 315.2}
{"substituent": "4-fluorophenyl", "molecule": "C#C[SiH2]Cc1ccc(F)cc1", "product": "C#C[SiH2] + [CH2]c1ccc(F)cc1", "bond_dissociation_enthalpy_kj_per_mol": 317.6}
{"substituent": "4-pyridyl", "molecule": "C#C[SiH2]Cc1ccncc1", "product": "C#C[SiH2] + [CH2]c1ccncc1", "bond_dissociation_enthalpy_kj_per_mol": 322.6}
{"substituent": "ethynyl", "molecule": "C#CC[SiH2]C#C", "product": "C#C[CH2] + C#C[SiH2]", "bond_dissociation_enthalpy_kj_per_mol": 322.7}
{"substituent": "hydroxy", "molecule": "C#C[SiH2]CO", "product": "C#C[SiH2] + [CH2]O", "bond_dissociation_enthalpy_kj_per_mol": 330.1}
{"substituent": "phenoxy", "molecule": "C#C[SiH2]COc1ccccc1", "product": "C#C[SiH2] + [CH2]Oc1ccccc1", "bond_dissociation_enthalpy_kj_per_mol": 337.1}
{"substituent": "tert-butyl", "molecule": "C#C[SiH2]CC(C)(C)C", "product": "C#C[SiH2] + [CH2]C(C)(C)C", "bond_dissociation_enthalpy_kj_per_mol": 360.8}
{"substituent": "H", "molecule": "C#C[SiH2]C", "product": "C#C[SiH2] + [CH3]", "bond_dissociation_enthalpy_kj_per_mol": 374.6}

### Hydrogenation of the C=C bond with [H][H]

{"substituent": "acetamido", "molecule": "CC(=O)NC1C=C(C(C)=O)C1", "product": "CC(=O)NC1CC(C(C)=O)C1", "reaction_enthalpy_kj_per_mol": -135.2}
{"substituent": "dihydroxyboryl", "molecule": "CC(=O)C1=CC(B(O)O)C1", "product": "CC(=O)C1CC(B(O)O)C1", "reaction_enthalpy_kj_per_mol": -134.3}
{"substituent": "acetyl", "molecule": "CC(=O)C1=CC(C(C)=O)C1", "product": "CC(=O)C1CC(C(C)=O)C1", "reaction_enthalpy_kj_per_mol": -131.8}
{"substituent": "carboxymethyl", "molecule": "CC(=O)C1=CC(CC(=O)O)C1", "product": "CC(=O)C1CC(CC(=O)O)C1", "reaction_enthalpy_kj_per_mol": -127.6}
{"substituent": "phenyl", "molecule": "CC(=O)C1=CC(c2ccccc2)C1", "product": "CC(=O)C1CC(c2ccccc2)C1", "reaction_enthalpy_kj_per_mol": -127.4}
{"substituent": "H", "molecule": "CC(=O)C1=CCC1", "product": "CC(=O)C1CCC1", "reaction_enthalpy_kj_per_mol": -124.1}